## Calculated enthalpies of isomers (gas phase, 298.15 K, from a machine-learned potential, ±1.2 kJ/mol)

### C11H15N7O3

isomer                                      ΔH relative to the lowest isomer listed (kJ/mol)
O=C(c1nnon1)[C@@H](CN[C@@H]1CCCCN1)c1cnon1  0.0
O=C(c1nnon1)[C@@H](CN[C@H]1CCCCN1)c1cnon1   8.5

### C12H17OP

isomer                   ΔH relative to the lowest isomer listed (kJ/mol)
CP(C)C/C(O)=C\Cc1ccccc1  4.7
CP(C)C/C(O)=C/Cc1ccccc1  0.0